Computed conformers of CC(=O)OC[C@@H](N)c1ccc(N)cc1 (gas phase, atoms numbered as in the SMILES, hydrogens last, machine-learned potential, ±0.1 kcal/mol):

{"conformer": "1", "shape": "C1-C2-O4-C5 -180°; C2-O4-C5-C6 86°; O4-C5-C6-N7 61°; C5-C6-N7-H21 -174°; C5-C6-C8-C9 93°", "delta_e_kcal_per_mol": 0.00}
{"conformer": "2", "shape": "C1-C2-O4-C5 180°; C2-O4-C5-C6 -177°; O4-C5-C6-N7 62°; C5-C6-N7-H21 -179°; C5-C6-C8-C9 102°", "delta_e_kcal_per_mol": 0.19}
{"conformer": "3", "shape": "C1-C2-O4-C5 179°; C2-O4-C5-C6 -82°; O4-C5-C6-N7 177°; C5-C6-N7-H21 173°; C5-C6-C8-C9 106°", "delta_e_kcal_per_mol": 0.92}
{"conformer": "4", "shape": "C1-C2-O4-C5 -175°; C2-O4-C5-C6 95°; O4-C5-C6-N7 -57°; C5-C6-N7-H21 -172°; C5-C6-C8-C9 92°", "delta_e_kcal_per_mol": 1.26}
{"conformer": "5", "shape": "C1-C2-O4-C5 174°; C2-O4-C5-C6 -107°; O4-C5-C6-N7 -65°; C5-C6-N7-H21 172°; C5-C6-C8-C9 87°", "delta_e_kcal_per_mol": 1.50}